# Conformers of CC(=O)C[C@@H]1CCC1=O (calculated, gas phase, atoms numbered as in the SMILES, hydrogens last, ±0.4 kJ/mol)

conformer: shape | energy above the lowest (kJ/mol)
1: C1-C2-C4-C5 177°; C2-C4-C5-C6 57° | 0.00
2: C1-C2-C4-C5 175°; C2-C4-C5-C6 -75° | 1.71
3: C1-C2-C4-C5 -123°; C2-C4-C5-C6 178° | 4.45

19
CC(=O)C[C@@H]1CCC1=O conformer 1, 0.00 kJ/mol
C 0.58 2.45 -1.46
C 0.31 1.30 -0.52
O 0.40 1.41 0.68
C -0.06 -0.02 -1.17
C -0.24 -1.15 -0.17
C -1.25 -1.03 1.00
C -0.14 -1.38 2.03
C 0.87 -1.32 0.88
O 2.06 -1.37 0.81
H 1.50 2.25 -2.00
H -0.22 2.54 -2.20
H 0.68 3.37 -0.89
H 0.72 -0.27 -1.89
H -0.97 0.13 -1.76
H -0.36 -2.09 -0.70
H -2.08 -1.73 0.96
H -1.63 -0.02 1.14
H 0.04 -0.66 2.82
H -0.22 -2.38 2.46

19
CC(=O)C[C@@H]1CCC1=O conformer 2, 1.71 kJ/mol
C -0.19 -2.53 1.82
C 0.41 -1.58 0.82
O 1.60 -1.53 0.61
C -0.56 -0.68 0.08
C 0.13 0.32 -0.81
C 0.84 1.56 -0.20
C 0.16 2.48 -1.25
C -0.76 1.31 -1.57
O -1.85 1.22 -2.06
H -0.67 -1.97 2.62
H -0.96 -3.14 1.34
H 0.58 -3.17 2.23
H -1.19 -0.17 0.82
H -1.24 -1.31 -0.50
H 0.79 -0.18 -1.52
H 0.48 1.76 0.81
H 1.92 1.53 -0.20
H 0.81 2.70 -2.10
H -0.32 3.40 -0.92

19
CC(=O)C[C@@H]1CCC1=O conformer 3, 4.45 kJ/mol
C -0.84 -0.29 -2.75
C 0.06 0.53 -1.87
O 0.20 1.72 -2.01
C 0.78 -0.20 -0.74
C 0.45 0.44 0.59
C 1.01 -0.14 1.92
C -0.39 -0.02 2.57
C -0.94 0.14 1.16
O -1.99 -0.10 0.64
H -1.64 -0.70 -2.14
H -1.25 0.32 -3.55
H -0.28 -1.13 -3.17
H 1.85 -0.11 -0.94
H 0.53 -1.26 -0.73
H 0.60 1.52 0.54
H 1.81 0.43 2.38
H 1.32 -1.18 1.81
H -0.51 0.90 3.14
H -0.78 -0.86 3.15